**Calculated conformers (isolated molecules, atoms numbered as in the SMILES, hydrogens last, ±0.4 kJ/mol)**

**COC(=O)CC(=O)/C=C(/O)c1ccc(C)cc1**

conformer,shape,energy above the lowest (kJ/mol)
1,C1-O2-C3-O4 1°; O2-C3-C5-C6 75°; C3-C5-C6-O7 -129°; C5-C6-C8-C9 -179°; C8-C9-O10-H24 -171°,0.0
2,C1-O2-C3-O4 -2°; O2-C3-C5-C6 162°; C3-C5-C6-O7 104°; C5-C6-C8-C9 155°; C8-C9-O10-H24 168°,0.0
3,C1-O2-C3-O4 5°; O2-C3-C5-C6 84°; C3-C5-C6-O7 -2°; C5-C6-C8-C9 -180°; C8-C9-O10-H24 171°,0.3
4,C1-O2-C3-O4 1°; O2-C3-C5-C6 -170°; C3-C5-C6-O7 73°; C5-C6-C8-C9 16°; C8-C9-O10-H24 6°,0.4
5,C1-O2-C3-O4 0°; O2-C3-C5-C6 177°; C3-C5-C6-O7 107°; C5-C6-C8-C9 -3°; C8-C9-O10-H24 177°,0.6

**COC(=O)CC(=O)/C=C(\O)c1ccc(C)cc1**

conformer,shape,energy above the lowest (kJ/mol)
1,C1-O2-C3-O4 1°; O2-C3-C5-C6 89°; C3-C5-C6-O7 -132°; C5-C6-C8-C9 -180°; C8-C9-O10-H24 0°; hydrogen bond O10-H···O7 1.63 Å,0.0
2,C1-O2-C3-O4 -1°; O2-C3-C5-C6 -91°; C3-C5-C6-O7 130°; C5-C6-C8-C9 -180°; C8-C9-O10-H24 0°; hydrogen bond O10-H···O7 1.63 Å,0.2
3,C1-O2-C3-O4 1°; O2-C3-C5-C6 90°; C3-C5-C6-O7 -134°; C5-C6-C8-C9 179°; C8-C9-O10-H24 0°; hydrogen bond O10-H···O7 1.63 Å,0.3
4,C1-O2-C3-O4 -4°; O2-C3-C5-C6 -86°; C3-C5-C6-O7 6°; C5-C6-C8-C9 -180°; C8-C9-O10-H24 0°; hydrogen bond O10-H···O7 1.63 Å,3.4
5,C1-O2-C3-O4 4°; O2-C3-C5-C6 78°; C3-C5-C6-O7 8°; C5-C6-C8-C9 -180°; C8-C9-O10-H24 0°; hydrogen bond O10-H···O7 1.63 Å,3.5

**CC(=O)N[C@@H]1NC[C@@H]2CCC[C@@H]2[C@@H](OC(=O)N2CCNC2)[C@H]1N**

conformer,shape,energy above the lowest (kJ/mol)
1,C1-C2-N4-C5 -174°; C2-N4-C5-N6 -64°; C12-C13-O14-C15 -156°; C13-O14-C15-O16 1°; O14-C15-N17-C18 -7°; hydrogen bond N4-H···O16 2.09 Å,0.0
2,C1-C2-N4-C5 -169°; C2-N4-C5-N6 -158°; C12-C13-O14-C15 -153°; C13-O14-C15-O16 7°; O14-C15-N17-C18 -177°,23.2
3,C1-C2-N4-C5 -165°; C2-N4-C5-N6 -170°; C12-C13-O14-C15 -155°; C13-O14-C15-O16 2°; O14-C15-N17-C18 3°,26.1
4,C1-C2-N4-C5 -166°; C2-N4-C5-N6 -160°; C12-C13-O14-C15 -149°; C13-O14-C15-O16 5°; O14-C15-N17-C18 6°,31.0
5,C1-C2-N4-C5 -172°; C2-N4-C5-N6 56°; C12-C13-O14-C15 -133°; C13-O14-C15-O16 10°; O14-C15-N17-C18 170°; hydrogen bond N6-H···O3 2.28 Å,31.9

**CNC[C@@]1(CO)C[C@@H](S)[C@@H]2C[C@@H]21**

conformer,shape,energy above the lowest (kJ/mol)
1,C1-N2-C3-C4 -174°; N2-C3-C4-C5 62°; C3-C4-C5-O6 -65°; C4-C5-O6-H21 45°; C7-C8-S9-H25 180°; hydrogen bond O6-H···N2 1.94 Å,0.0
2,C1-N2-C3-C4 178°; N2-C3-C4-C5 68°; C3-C4-C5-O6 -65°; C4-C5-O6-H21 -59°; C7-C8-S9-H25 -179°; hydrogen bond N2-H···O6 2.20 Å,8.6
3,C1-N2-C3-C4 -168°; N2-C3-C4-C5 -55°; C3-C4-C5-O6 -51°; C4-C5-O6-H21 -172°; C7-C8-S9-H25 179°,9.3
4,C1-N2-C3-C4 -177°; N2-C3-C4-C5 -68°; C3-C4-C5-O6 -55°; C4-C5-O6-H21 -65°; C7-C8-S9-H25 20°,12.9
5,C1-N2-C3-C4 177°; N2-C3-C4-C5 -64°; C3-C4-C5-O6 63°; C4-C5-O6-H21 -43°; C7-C8-S9-H25 -172°; hydrogen bond O6-H···N2 1.93 Å,16.4

**CNC[C@@]1(CO)C[C@@H](S)[C@H]2C[C@H]21**

conformer,shape,energy above the lowest (kJ/mol)
1,C1-N2-C3-C4 -177°; N2-C3-C4-C5 62°; C3-C4-C5-O6 -67°; C4-C5-O6-H21 48°; C7-C8-S9-H25 66°; hydrogen bond O6-H···N2 1.98 Å,0.0
2,C1-N2-C3-C4 177°; N2-C3-C4-C5 -62°; C3-C4-C5-O6 66°; C4-C5-O6-H21 -46°; C7-C8-S9-H25 -177°; hydrogen bond O6-H···N2 1.96 Å,2.0
3,C1-N2-C3-C4 -86°; N2-C3-C4-C5 -54°; C3-C4-C5-O6 68°; C4-C5-O6-H21 -51°; C7-C8-S9-H25 65°; hydrogen bond O6-H···N2 1.95 Å,5.3
4,C1-N2-C3-C4 89°; N2-C3-C4-C5 56°; C3-C4-C5-O6 -69°; C4-C5-O6-H21 49°; C7-C8-S9-H25 -180°; hydrogen bond O6-H···N2 1.95 Å,5.8
5,C1-N2-C3-C4 178°; N2-C3-C4-C5 44°; C3-C4-C5-O6 44°; C4-C5-O6-H21 -71°; C7-C8-S9-H25 66°; hydrogen bond O6-H···N2 2.28 Å,7.3

**CNC[C@@]1(CO)C[C@H](S)[C@@H]2C[C@@H]21**

conformer,shape,energy above the lowest (kJ/mol)
1,C1-N2-C3-C4 -175°; N2-C3-C4-C5 62°; C3-C4-C5-O6 -65°; C4-C5-O6-H21 46°; C7-C8-S9-H25 -67°; hydrogen bond O6-H···N2 1.97 Å,0.0
2,C1-N2-C3-C4 173°; N2-C3-C4-C5 -60°; C3-C4-C5-O6 68°; C4-C5-O6-H21 -50°; C7-C8-S9-H25 63°; hydrogen bond O6-H···N2 1.99 Å,0.9
3,C1-N2-C3-C4 -180°; N2-C3-C4-C5 69°; C3-C4-C5-O6 -65°; C4-C5-O6-H21 -62°; C7-C8-S9-H25 -66°; hydrogen bond N2-H···O6 2.20 Å,7.5
4,C1-N2-C3-C4 105°; N2-C3-C4-C5 61°; C3-C4-C5-O6 -68°; C4-C5-O6-H21 39°; C7-C8-S9-H25 66°; hydrogen bond O6-H···N2 1.96 Å,9.6
5,C1-N2-C3-C4 178°; N2-C3-C4-C5 -70°; C3-C4-C5-O6 65°; C4-C5-O6-H21 65°; C7-C8-S9-H25 66°; hydrogen bond N2-H···O6 2.19 Å,9.7